Bond lengths and angles (calculated, gas phase, atoms numbered as in the SMILES, hydrogens last)

CS/C=N\C(=O)Cc1ccc([N+](=O)[O-])cc1

bond: length (Å)
C1-S2: 1.805
S2-C3: 1.748
C3=N4: 1.271
N4-C5: 1.406
C5=O6: 1.206
C5-C7: 1.520
C7-C8: 1.506
C8:C9: 1.395
C9:C10: 1.387
C10:C11: 1.386
C11-N12: 1.468
N12=O13: 1.223
N12-O14: 1.222
C11:C15: 1.386
C15:C16: 1.388
C16:C8: 1.395
C1-H17: 1.086
C1-H18: 1.086
C1-H19: 1.087
C3-H20: 1.088
C7-H21: 1.089
C7-H22: 1.087
C9-H23: 1.081
C10-H24: 1.078
C15-H25: 1.079
C16-H26: 1.081

angle: value (degrees)
C1-S2-C3: 98.6
S2-C3-N4: 126.6
C3-N4-C5: 120.4
N4-C5-O6: 123.3
N4-C5-C7: 113.1
O6-C5-C7: 123.6
C5-C7-C8: 108.9
C7-C8-C9: 119.8
C7-C8-C16: 120.7
C9-C8-C16: 119.3
C8-C9-C10: 120.8
C9-C10-C11: 118.4
C10-C11-N12: 118.9
C10-C11-C15: 122.4

CS/C=N/C(=O)Cc1ccncc1

bond: length (Å)
C1-S2: 1.796
S2-C3: 1.717
C3=N4: 1.280
N4-C5: 1.418
C5=O6: 1.208
C5-C7: 1.514
C7-C8: 1.505
C8:C9: 1.391
C9:C10: 1.390
C10:N11: 1.335
N11:C12: 1.336
C12:C13: 1.389
C13:C8: 1.391
C1-H14: 1.086
C1-H15: 1.085
C1-H16: 1.086
C3-H17: 1.091
C7-H18: 1.091
C7-H19: 1.087
C9-H20: 1.082
C10-H21: 1.082
C12-H22: 1.082
C13-H23: 1.081

angle: value (degrees)
C1-S2-C3: 100.5
S2-C3-N4: 123.9
C3-N4-C5: 114.5
N4-C5-O6: 124.2
N4-C5-C7: 112.7
O6-C5-C7: 123.1
C5-C7-C8: 111.4
C7-C8-C9: 120.9
C7-C8-C13: 121.7
C9-C8-C13: 117.3
C8-C9-C10: 119.2
C9-C10-N11: 123.9
C10-N11-C12: 116.6
N11-C12-C13: 123.9

CS/C=N/C(C)=O

bond: length (Å)
C1-S2: 1.796
S2-C3: 1.720
C3=N4: 1.279
N4-C5: 1.425
C5-C6: 1.499
C5=O7: 1.209
C1-H8: 1.086
C1-H9: 1.086
C1-H10: 1.086
C3-H11: 1.091
C6-H12: 1.089
C6-H13: 1.084
C6-H14: 1.089

angle: value (degrees)
C1-S2-C3: 100.5
S2-C3-N4: 123.9
C3-N4-C5: 114.3
N4-C5-C6: 112.8
N4-C5-O7: 123.3
C6-C5-O7: 123.9

CS/C=N\C(C)=O

bond: length (Å)
C1-S2: 1.805
S2-C3: 1.753
C3=N4: 1.268
N4-C5: 1.412
C5-C6: 1.501
C5=O7: 1.207
C1-H8: 1.087
C1-H9: 1.086
C1-H10: 1.086
C3-H11: 1.088
C6-H12: 1.088
C6-H13: 1.085
C6-H14: 1.090

angle: value (degrees)
C1-S2-C3: 98.7
S2-C3-N4: 126.2
C3-N4-C5: 119.9
N4-C5-C6: 113.4
N4-C5-O7: 122.1
C6-C5-O7: 124.5

CSCC(=O)/N=C/C1CC1

bond: length (Å)
C1-S2: 1.802
S2-C3: 1.811
C3-C4: 1.506
C4=O5: 1.211
C4-N6: 1.404
N6=C7: 1.273
C7-C8: 1.461
C8-C9: 1.514
C9-C10: 1.490
C10-C8: 1.514
C1-H11: 1.088
C1-H12: 1.087
C1-H13: 1.087
C3-H14: 1.087
C3-H15: 1.088
C7-H16: 1.096
C8-H17: 1.079
C9-H18: 1.080
C9-H19: 1.078
C10-H20: 1.078
C10-H21: 1.080

angle: value (degrees)
C1-S2-C3: 99.2
S2-C3-C4: 108.3
C3-C4-O5: 122.7
C3-C4-N6: 114.1
O5-C4-N6: 123.2
C4-N6-C7: 117.3
N6-C7-C8: 122.7
C7-C8-C9: 117.2
C7-C8-C10: 117.3
C9-C8-C10: 59.0
C8-C9-C10: 60.5
C9-C10-C8: 60.5